Isomers of C12H20O3, computed (isolated molecules, 298.15 K, machine-learned potential, ±0.011 eV):

isomer	ΔH relative to the lowest isomer listed (eV)
C=C[C@H](CC(=O)O)OC/C=C/C(C)(C)C	0.000
C=C[C@H](CC(=O)O)OC/C=C\C(C)(C)C	0.170